Computed acidities (gas phase, 298.15 K, ±0.5 kcal/mol)

**O=CCC=Cc1ccc([N+](=O)[O-])cc1**

| ion formed | atom | deprotonation enthalpy (kcal/mol) |
| --- | --- | --- |
| O=C[CH-]C=Cc1ccc([N+](=O)[O-])cc1 | C | 327.0 |

**O=CCC=Cc1cccs1**

| ion formed | atom | deprotonation enthalpy (kcal/mol) |
| --- | --- | --- |
| O=C[CH-]C=Cc1cccs1 | C | 341.3 |

**C#CC(O)C=CC#CC**

| ion formed | atom | deprotonation enthalpy (kcal/mol) |
| --- | --- | --- |
| C#CC([O-])C=CC#CC | O | 361.8 |
| [C-]#CC(O)C=CC#CC | C | 368.0 |

**C#CC(O)C=CCl**

| ion formed | atom | deprotonation enthalpy (kcal/mol) |
| --- | --- | --- |
| C#CC([O-])C=CCl | O | 358.6 |
| [C-]#CC(O)C=CCl | C | 364.7 |